**Enthalpies of isomers, computed (isolated molecules, 298.15 K)**

C9H9F3O2 (±0.2 kcal/mol)

isomer: enthalpy above the lowest of these (kcal/mol)
- C=C[C@H](C#CC)O/C=C/OC(F)(F)F: 0.0
- C=C[C@H](C#CC)O/C=C\OC(F)(F)F: 0.1

C2H7NOSi (±0.15 kcal/mol)

- O/N=C\C[SiH3]: 0.0
- O/N=C/C[SiH3]: 0.7

C18H25N5O (±0.3 kcal/mol)

- CC(C)[C@H]1CC[C@H](/N=C\c2cocn2)C[C@@H]1N(C)c1ccncn1: 0.0
- CC(C)[C@H]1CC[C@@H](/N=C/c2cocn2)C[C@H]1N(C)c1ccncn1: 2.7
- CC(C)[C@H]1CC[C@H](/N=C/c2cocn2)C[C@H]1N(C)c1ccncn1: 4.5
- CC(C)[C@H]1CC[C@H](/N=C\c2cocn2)C[C@H]1N(C)c1ccncn1: 5.6

C13H13N3O (±0.7 kcal/mol)

- CCc1cncc(NC(=O)c2ccccn2)c1: 0.0
- C=C[C@H]1NCOc2nc3c(N)cccc3cc21: 17.6
- OCCc1ccncc1/C=N/c1ccccn1: 24.8
- C(=C\[C@H]1CNc2ncncc2C1)/c1ccco1: 29.1
- Cc1cccc(OC/N=C/c2cnccn2)c1: 36.9
- N#C[C@H]1[C@H](C(N)=O)CN1/C=C/c1ccccc1: 38.9

C9H7F2NO2 (±0.2 kcal/mol)

- O=[N+]([O-])c1cccc(/C=C/C(F)F)c1: 0.0
- O=[N+]([O-])c1cccc(/C=C\C(F)F)c1: 2.1

C15H25N5O2S (±0.3 kcal/mol)

- CC(C)(C)CC(=O)[C@H]1C[C@]2(N[C@@H](O)c3cn[nH]n3)SCC[C@@H]2N1: 0.0
- CC(C)(C)CC(=O)[C@H]1C[C@]2(N[C@H](O)c3cn[nH]n3)SCC[C@@H]2N1: 0.1
- CC(C)(C)CC(=O)[C@H]1C[C@]2(N[C@@H](O)c3cn[nH]n3)SCC[C@H]2N1: 5.8
- CC(C)(C)CC(=O)[C@H]1C[C@]2(N[C@H](O)c3cn[nH]n3)SCC[C@H]2N1: 7.8

C6H7NO2 (±0.19 kcal/mol)

- C=C/C=C/C(=O)C(N)=O: 0.0
- C=C/C=C\C(=O)C(N)=O: 1.9

C14H26N2O4SSi (±0.3 kcal/mol)

- C[Si](C)(C)[C@]1(CO)CCCOC[C@H]1S(=O)(=O)Nc1ccc[nH]1: 0.0
- C[Si](C)(C)[C@]1(CO)CCCOC[C@@H]1S(=O)(=O)Nc1ccc[nH]1: 2.4